Calculated reaction thermochemistry (isolated molecules, 298.15 K, from a machine-learned potential, ±3 kJ/mol)

reaction                                                                                                    reaction enthalpy (kJ/mol)  ΔG (kJ/mol)  log10 K
CS(=O)(=O)CC(=O)Nc1cccc(S)c1 + O (water) ⇌ CS(=O)(=O)CC(=O)O + Nc1cccc(S)c1                                 26                          15           -2.7
CS(=O)(=O)CC(=O)Nc1cccc(S)c1 + ClCl (chlorine) ⇌ CS(=O)(=O)CC(=O)Nc1ccc(Cl)c(S)c1 + Cl (hydrogen chloride)  -120                        -116         20.4
CS(=O)(=O)CC(=O)Nc1cccc(S)c1 + ClCl (chlorine) ⇌ CS(=O)(=O)CC(=O)Nc1cc(S)cc(Cl)c1 + Cl (hydrogen chloride)  -120                        -117         20.6
CS(=O)(=O)CC(=O)Nc1cccc(S)c1 + C (methane) ⇌ CC(=O)Nc1cccc(S)c1 + CS(C)(=O)=O (dimethyl sulfone)            14                          0            -0.1
C=CCOC(C=C)CC=C + ClCl (chlorine) ⇌ C=CCC(C=C)OC(Cl)C=C + Cl (hydrogen chloride)                            -142                        -139         24.3
C=CCOC(C=C)CC=C + C (methane) ⇌ C=C (ethylene) + C=CCC(C=C)OCC                                              17                          11           -1.9
C=CCOC(C=C)CC=C + Cl (hydrogen chloride) ⇌ C=CCOC(CC=C)C(C)Cl                                               -70                         -24          4.2
C=CCOC(C=C)CC=C + BrBr (bromine) ⇌ C=CCC(C=C)OCC(Br)CBr                                                     -128                        -77          13.6
CS(=O)(=O)C1NC(C=O)CC1C#N + [H][H] (hydrogen) ⇌ CS(=O)(=O)C1NC(CO)CC1C#N                                    -77                         -41          7.2
CS(=O)(=O)C1NC(C=O)CC1C#N + O (water) ⇌ CS(=O)(=O)C1NC(C=O)CC1C(N)=O                                        -96                         -48          8.3
CS(=O)(=O)C1NC(C=O)CC1C#N + CO (methanol) ⇌ COC(O)C1CC(C#N)C(S(C)(=O)=O)N1                                  -58                         -2           0.3
CS(=O)(=O)C1NC(C=O)CC1C#N + C (methane) ⇌ C=O (formaldehyde) + CC1CC(C#N)C(S(C)(=O)=O)N1                    40                          34           -6.0